## Enthalpies of homolysis (calculated, isolated molecules, 298.15 K, from a machine-learned potential, ±0.02 eV)

### NCCCCCCN

bond  radicals formed                      enthalpy of homolysis (eV)
C-N   [NH2] (amino radical) + [CH2]CCCCCN  3.715
C-C   [CH2]N + [CH2]CCCCN                  3.548
C-C   [CH2]CN + [CH2]CCCN                  3.863
C-C   [CH2]CCN + [CH2]CCN                  3.841
N-H   [NH]CCCCCCN + [H] (hydrogen atom)    4.351
C-H   N[CH]CCCCCN + [H] (hydrogen atom)    3.998
C-H   NC[CH]CCCCN + [H] (hydrogen atom)    4.316
C-H   NCC[CH]CCCN + [H] (hydrogen atom)    4.289

### NCCCCCCc1ccccc1

bond  radicals formed                              enthalpy of homolysis (eV)
C-N   [NH2] (amino radical) + [CH2]CCCCCc1ccccc1   3.687
C-C   [CH2]N + [CH2]CCCCc1ccccc1                   3.535
C-C   [CH2]CN + [CH2]CCCc1ccccc1                   3.843
C-C   [CH2]CCN + [CH2]CCc1ccccc1                   3.842
C-C   [CH2]CCCN + [CH2]Cc1ccccc1                   3.875
C-C   [CH2]CCCCN + [CH2]c1ccccc1 (benzyl radical)  3.343
C-C   [CH2]CCCCCN + [c]1ccccc1 (phenyl radical)    4.461
N-H   [NH]CCCCCCc1ccccc1 + [H] (hydrogen atom)     4.324
C-H   N[CH]CCCCCc1ccccc1 + [H] (hydrogen atom)     3.982
C-H   NC[CH]CCCCc1ccccc1 + [H] (hydrogen atom)     4.295
C-H   NCC[CH]CCCc1ccccc1 + [H] (hydrogen atom)     4.266
C-H   NCCC[CH]CCc1ccccc1 + [H] (hydrogen atom)     4.246
C-H   NCCCC[CH]Cc1ccccc1 + [H] (hydrogen atom)     4.274
C-H   NCCCCC[CH]c1ccccc1 + [H] (hydrogen atom)     3.833
C-H   NCCCCCCc1[c]cccc1 + [H] (hydrogen atom)      4.872
C-H   NCCCCCCc1c[c]ccc1 + [H] (hydrogen atom)      4.874
C-H   NCCCCCCc1cc[c]cc1 + [H] (hydrogen atom)      4.895

### NCCCCCN[N+](=O)[O-]

bond  radicals formed                                 enthalpy of homolysis (eV)
C-N   [NH2] (amino radical) + [CH2]CCCCN[N+](=O)[O-]  3.789
C-C   [CH2]N + [CH2]CCCN[N+](=O)[O-]                  3.619
C-C   [CH2]CN + [CH2]CCN[N+](=O)[O-]                  3.911
C-C   [CH2]CCN + [CH2]CN[N+](=O)[O-]                  3.962
C-C   [CH2]CCCN + [CH2]N[N+](=O)[O-]                  3.713
C-N   [CH2]CCCCN + [NH][N+](=O)[O-]                   4.027
N-H   [NH]CCCCCN[N+](=O)[O-] + [H] (hydrogen atom)    4.359
C-H   N[CH]CCCCN[N+](=O)[O-] + [H] (hydrogen atom)    3.923
C-H   NC[CH]CCCN[N+](=O)[O-] + [H] (hydrogen atom)    4.238
C-H   NCC[CH]CCN[N+](=O)[O-] + [H] (hydrogen atom)    4.094
C-H   NCCC[CH]CN[N+](=O)[O-] + [H] (hydrogen atom)    4.169
C-H   NCCCC[CH]N[N+](=O)[O-] + [H] (hydrogen atom)    3.925
N-H   NCCCCC[N][N+](=O)[O-] + [H] (hydrogen atom)     4.391
N-N   [NH]CCCCCN + O=[N+][O-]                         2.278